**Electron affinities of radicals (calculated, isolated molecules, 298.15 K, ±0.017 eV)**

radical,anion,electron affinity (eV)
NCC1C[N]1,NCC1C[N-]1,1.040
[NH]CC1CN1,[NH-]CC1CN1,1.137
[NH]C(=O)c1ccccc1,[NH-]C(=O)c1ccccc1,3.041